# Calculated isomers (isolated molecules, 298.15 K, machine-learned potential, ±0.3 kcal/mol)

## C8H8BN5O4

isomer: enthalpy above the lowest of these (kcal/mol)
OB(O)c1nc(O)nnc1O/C=C/n1ccnc1: 2.2
OB(O)c1nc(O)nnc1O/C=C\n1ccnc1: 0.0

## C14H25NO4S

CC[C@H](C(C)=O)S(=O)(=O)C[C@](C)(C=O)C1CCNCC1: 0.8
CC[C@H](C(C)=O)S(=O)(=O)C[C@@](C)(C=O)C1CCNCC1: 0.0